# Isomers (computed, gas phase, 298.15 K, ±0.014 eV)

## C14H18N4O4S

| isomer | ΔH relative to the lowest isomer listed (eV) |
| --- | --- |
| CCOc1cnnnc1C#CN(C(C)=O)[C@@H](O)[C@@H]1OCCCS1 | 0.000 |
| CCOc1cnnnc1C#CN(C(C)=O)[C@@H](O)[C@H]1OCCCS1 | 0.017 |

## C5H10O4S

| isomer | ΔH relative to the lowest isomer listed (eV) |
| --- | --- |
| COC(=O)C[C@@](O)(S)OC | 0.000 |
| CS(=O)(=O)OCCCC=O | 0.361 |
| CS(=O)(=O)[C@@H](C=O)CCO | 0.676 |
| CS(=O)(=O)[C@@H](O)/C=C\CO | 0.917 |

## C8H8N2O3

| isomer | ΔH relative to the lowest isomer listed (eV) |
| --- | --- |
| COC(=O)c1ccncc1/C=N/O | 0.000 |
| COC(=O)c1ccncc1/C=N\O | 0.096 |